**Calculated reaction enthalpies from bond strengths (gas phase, 298.15 K, bond dissociation enthalpies in kcal/mol, ±0.5 kcal/mol)**

CC1CCCC(S)O1 + water, O -> methanol, CO + SC1CCCCO1; broken C-C in CC1CCCC(S)O1 89.6, O-H in water, O 118.6; formed C-O in methanol, CO 91.8, C-H in SC1CCCCO1 96.9; ΔH 208.2 - 188.7 = 19.5 kcal/mol

CC(=O)c1nc(C)cs1 + methane, C -> Cc1csc(C)n1 + acetaldehyde, CC=O; broken C-C in CC(=O)c1nc(C)cs1 98.2, C-H in methane, C 104.7; formed C-C in Cc1csc(C)n1 104.1, C-H in acetaldehyde, CC=O 89.1; ΔH 202.9 - 193.2 = 9.7 kcal/mol